# Conformers (computed, gas phase, atoms numbered as in the SMILES, hydrogens last, ±0.4 kJ/mol)

## CN(C)[C@@H](O)/C=C/C(=O)Oc1ccccc1

conformer: shape, energy above the lowest (kJ/mol)
- 1: C1-N2-C4-O5 66°; N2-C4-O5-H24 -73°; N2-C4-C6-C7 -135°; C6-C7-C8-O9 -2°; C7-C8-O10-C11 179°, 0.00
- 2: C1-N2-C4-O5 63°; N2-C4-O5-H24 72°; N2-C4-C6-C7 -141°; C6-C7-C8-O9 -178°; C7-C8-O10-C11 -180°, 2.57
- 3: C1-N2-C4-O5 66°; N2-C4-O5-H24 -162°; N2-C4-C6-C7 -124°; C6-C7-C8-O9 -1°; C7-C8-O10-C11 -179°, 3.01
- 4: C1-N2-C4-O5 70°; N2-C4-O5-H24 77°; N2-C4-C6-C7 19°; C6-C7-C8-O9 1°; C7-C8-O10-C11 -180°, 4.02
- 5: C1-N2-C4-O5 -173°; N2-C4-O5-H24 50°; N2-C4-C6-C7 131°; C6-C7-C8-O9 -178°; C7-C8-O10-C11 -180°, 5.82

## CN(C)[C@@H](O)/C=C\C(=O)Oc1ccccc1

- 1: C1-N2-C4-O5 -53°; N2-C4-O5-H24 -164°; N2-C4-C6-C7 171°; C6-C7-C8-O9 7°; C7-C8-O10-C11 180°; hydrogen bond O5-H···O9 1.95 Å, 0.00
- 2: C1-N2-C4-O5 -53°; N2-C4-O5-H24 -165°; N2-C4-C6-C7 170°; C6-C7-C8-O9 9°; C7-C8-O10-C11 -180°; hydrogen bond O5-H···O9 1.95 Å, 0.08
- 3: C1-N2-C4-O5 165°; N2-C4-O5-H24 -51°; N2-C4-C6-C7 97°; C6-C7-C8-O9 1°; C7-C8-O10-C11 180°, 4.55
- 4: C1-N2-C4-O5 175°; N2-C4-O5-H24 64°; N2-C4-C6-C7 -63°; C6-C7-C8-O9 -31°; C7-C8-O10-C11 -179°; hydrogen bond O5-H···O9 1.83 Å, 10.38
- 5: C1-N2-C4-O5 72°; N2-C4-O5-H24 -75°; N2-C4-C6-C7 77°; C6-C7-C8-O9 14°; C7-C8-O10-C11 179°, 11.61

## CO[C@@]1(C)C[C@@H]2C[C@@H](SC)[C@](C)(C#N)C[C@]2(CO)[C@H]([N+](=O)[O-])C1

- 1: C1-O2-C3-C4 -60°; C7-C8-S9-C10 -150°; C15-C16-C17-O18 -38°; C16-C17-O18-H46 -82°; C16-C19-N20-O21 88°; O2 on C3 axial; C4 on C3 equatorial; C7 on C6 equatorial; C15 on C16 axial; C17 on C16 equatorial; N20 on C19 equatorial; C5 on C6 axial; S9 on C8 equatorial; C12 on C11 axial; C13 on C11 equatorial; C17 on C16 axial; C19 on C16 equatorial; hydrogen bond O18-H···O21 2.02 Å, 0.00
- 2: C1-O2-C3-C4 57°; C7-C8-S9-C10 -81°; C15-C16-C17-O18 -166°; C16-C17-O18-H46 86°; C16-C19-N20-O21 85°; O2 on C3 axial; C4 on C3 equatorial; C7 on C6 equatorial; C15 on C16 axial; C17 on C16 equatorial; N20 on C19 equatorial; C5 on C6 axial; S9 on C8 equatorial; C12 on C11 axial; C13 on C11 equatorial; C17 on C16 axial; C19 on C16 equatorial; hydrogen bond O18-H···O21 2.16 Å, 1.65
- 3: C1-O2-C3-C4 -57°; C7-C8-S9-C10 -84°; C15-C16-C17-O18 -38°; C16-C17-O18-H46 -82°; C16-C19-N20-O21 88°; O2 on C3 axial; C4 on C3 equatorial; C7 on C6 equatorial; C15 on C16 axial; C17 on C16 equatorial; N20 on C19 equatorial; C5 on C6 axial; S9 on C8 equatorial; C12 on C11 axial; C13 on C11 equatorial; C17 on C16 axial; C19 on C16 equatorial; hydrogen bond O18-H···O21 2.02 Å, 2.39
- 4: C1-O2-C3-C4 -58°; C7-C8-S9-C10 39°; C15-C16-C17-O18 -37°; C16-C17-O18-H46 -82°; C16-C19-N20-O21 88°; O2 on C3 axial; C4 on C3 equatorial; C7 on C6 equatorial; C15 on C16 axial; C17 on C16 equatorial; N20 on C19 equatorial; C5 on C6 axial; S9 on C8 equatorial; C12 on C11 axial; C13 on C11 equatorial; C17 on C16 axial; C19 on C16 equatorial; hydrogen bond O18-H···O21 2.01 Å, 6.48
- 5: C1-O2-C3-C4 55°; C7-C8-S9-C10 39°; C15-C16-C17-O18 -37°; C16-C17-O18-H46 -82°; C16-C19-N20-O21 88°; O2 on C3 axial; C4 on C3 equatorial; C7 on C6 equatorial; C15 on C16 axial; C17 on C16 equatorial; N20 on C19 equatorial; C5 on C6 axial; S9 on C8 equatorial; C12 on C11 axial; C13 on C11 equatorial; C17 on C16 axial; C19 on C16 equatorial; hydrogen bond O18-H···O21 2.03 Å, 7.38